Calculated reaction thermochemistry (gas phase, 298.15 K, ±0.5 kcal/mol)

reaction: type, ΔH (kcal/mol)
- C1=CC2CC12 + hydrogen ([H][H]) -> C1=CCCC1: opening of the three-membered ring with hydrogen, -70.3
- C=CC1C2C=CC12 + hydrogen bromide (Br) -> C=CC1C2CC(Br)C12: addition of hydrogen bromide to the C=C bond, -29.4